**Bonds broken and formed (calculated, gas phase, 298.15 K, bond dissociation enthalpies in kJ/mol, ±2 kJ/mol)**

O=Cc1cccc(C(F)(F)F)c1 + F (hydrogen fluoride) -> O=Cc1cc(F)cc(C(F)(F)F)c1 + [H][H] (hydrogen): ΔH 83.0 kJ/mol
  broken: C-H in O=Cc1cccc(C(F)(F)F)c1 475.1, F-H in F (hydrogen fluoride) 570.3
  formed: C-F in O=Cc1cc(F)cc(C(F)(F)F)c1 527.0, H-H in [H][H] (hydrogen) 435.4

O=Cc1cccc(C2CC2)c1 + OO (hydrogen peroxide) -> O (water) + O=Cc1ccc(O)c(C2CC2)c1: ΔH -291.1 kJ/mol
  broken: H-C in O=Cc1cccc(C2CC2)c1 469.3, O-O in OO (hydrogen peroxide) 209.5
  formed: H-O in O (water) 496.4, C-O in O=Cc1ccc(O)c(C2CC2)c1 473.5

O=Cc1cccc(O)c1 + S (hydrogen sulfide) -> O=CS + Oc1ccccc1 (phenol): ΔH 16.3 kJ/mol
  broken: C-C in O=Cc1cccc(O)c1 416.2, S-H in S (hydrogen sulfide) 380.5
  formed: C-S in O=CS 309.2, C-H in Oc1ccccc1 (phenol) 471.2